Calculated conformers of N[C@@H](S)CCc1ccccc1 (gas phase, atoms numbered as in the SMILES, hydrogens last, machine-learned potential, ±0.4 kJ/mol)

| conformer | shape | energy above the lowest (kJ/mol) |
| --- | --- | --- |
| 1 | H12-N1-C2-S3 -54°; N1-C2-S3-H15 -63°; N1-C2-C4-C5 60°; C2-C4-C5-C6 60°; C4-C5-C6-C7 -102° | 0.00 |
| 2 | H12-N1-C2-S3 -65°; N1-C2-S3-H15 72°; N1-C2-C4-C5 59°; C2-C4-C5-C6 61°; C4-C5-C6-C7 78° | 0.03 |
| 3 | H12-N1-C2-S3 55°; N1-C2-S3-H15 57°; N1-C2-C4-C5 175°; C2-C4-C5-C6 -62°; C4-C5-C6-C7 -73° | 3.88 |
| 4 | H12-N1-C2-S3 -70°; N1-C2-S3-H15 68°; N1-C2-C4-C5 170°; C2-C4-C5-C6 -177°; C4-C5-C6-C7 93° | 4.36 |
| 5 | H12-N1-C2-S3 -58°; N1-C2-S3-H15 -60°; N1-C2-C4-C5 171°; C2-C4-C5-C6 -177°; C4-C5-C6-C7 88° | 4.49 |